Bond dissociation enthalpy by substituent, computed (isolated molecules, 298.15 K, ±0.5 kcal/mol):

substituent	molecule	product	bond dissociation enthalpy (kcal/mol)
carbamoyl	NCc1cccc2cc(C(N)=O)[nH]c12	NCc1cc[c]c2cc(C(N)=O)[nH]c12 + [H]	113.2
acetoxy	CC(=O)Oc1cc2cccc(CN)c2[nH]1	CC(=O)Oc1cc2[c]ccc(CN)c2[nH]1 + [H]	113.2
methylthio	CSc1cc2cccc(CN)c2[nH]1	CSc1cc2[c]ccc(CN)c2[nH]1 + [H]	113.2
fluoro	NCc1cccc2cc(F)[nH]c12	NCc1cc[c]c2cc(F)[nH]c12 + [H]	113.3
H	NCc1cccc2cc[nH]c12	NCc1cc[c]c2cc[nH]c12 + [H]	113.0
methoxy	COc1cc2cccc(CN)c2[nH]1	COc1cc2[c]ccc(CN)c2[nH]1 + [H]	113.1
mercapto	NCc1cccc2cc(S)[nH]c12	NCc1cc[c]c2cc(S)[nH]c12 + [H]	113.3
hydroxymethyl	NCc1cccc2cc(CO)[nH]c12	NCc1cc[c]c2cc(CO)[nH]c12 + [H]	113.1
benzyl	NCc1cccc2cc(Cc3ccccc3)[nH]c12	NCc1cc[c]c2cc(Cc3ccccc3)[nH]c12 + [H]	113.0
carboxy	NCc1cccc2cc(C(=O)O)[nH]c12	NCc1cc[c]c2cc(C(=O)O)[nH]c12 + [H]	113.4
trifluoromethyl	NCc1cccc2cc(C(F)(F)F)[nH]c12	NCc1cc[c]c2cc(C(F)(F)F)[nH]c12 + [H]	113.5
ethyl	CCc1cc2cccc(CN)c2[nH]1	CCc1cc2[c]ccc(CN)c2[nH]1 + [H]	113.0
bromo	NCc1cccc2cc(Br)[nH]c12	NCc1cc[c]c2cc(Br)[nH]c12 + [H]	113.4
cyclopropyl	NCc1cccc2cc(C3CC3)[nH]c12	NCc1cc[c]c2cc(C3CC3)[nH]c12 + [H]	113.0
cyano	N#Cc1cc2cccc(CN)c2[nH]1	N#Cc1cc2[c]ccc(CN)c2[nH]1 + [H]	113.6
dimethylamino	CN(C)c1cc2cccc(CN)c2[nH]1	CN(C)c1cc2[c]ccc(CN)c2[nH]1 + [H]	113.0
chloro	NCc1cccc2cc(Cl)[nH]c12	NCc1cc[c]c2cc(Cl)[nH]c12 + [H]	113.4
tert-butyl	CC(C)(C)c1cc2cccc(CN)c2[nH]1	CC(C)(C)c1cc2[c]ccc(CN)c2[nH]1 + [H]	112.9
methylsulfonyl	CS(=O)(=O)c1cc2cccc(CN)c2[nH]1	CS(=O)(=O)c1cc2[c]ccc(CN)c2[nH]1 + [H]	113.6
isopropyl	CC(C)c1cc2cccc(CN)c2[nH]1	CC(C)c1cc2[c]ccc(CN)c2[nH]1 + [H]	112.9

substituent	molecule	product	bond dissociation enthalpy (kcal/mol)
methoxy	COCCC(C)C#N	[CH2]COC + C[CH]C#N	83.3
methylsulfonyl	CC(C#N)CCS(C)(=O)=O	C[CH]C#N + [CH2]CS(C)(=O)=O	80.9
tert-butyl	CC(C#N)CCC(C)(C)C	C[CH]C#N + [CH2]CC(C)(C)C	81.2
vinyl	C=CCCC(C)C#N	[CH2]CC=C + C[CH]C#N	82.4
isopropyl	CC(C)CCC(C)C#N	[CH2]CC(C)C + C[CH]C#N	81.5
methoxycarbonyl	COC(=O)CCC(C)C#N	[CH2]CC(=O)OC + C[CH]C#N	82.7
phenyl	CC(C#N)CCc1ccccc1	C[CH]C#N + [CH2]Cc1ccccc1	83.2
dimethylamino	CC(C#N)CCN(C)C	C[CH]C#N + [CH2]CN(C)C	82.2
benzyl	CC(C#N)CCCc1ccccc1	C[CH]C#N + [CH2]CCc1ccccc1	82.0
carboxy	CC(C#N)CCC(=O)O	C[CH]C#N + [CH2]CC(=O)O	82.4
fluoro	CC(C#N)CCF	C[CH]C#N + [CH2]CF	82.4
cyano	CC(C#N)CCC#N	C[CH]C#N + [CH2]CC#N	82.3
bromo	CC(C#N)CCBr	C[CH]C#N + [CH2]CBr	79.5
ethyl	CCCCC(C)C#N	[CH2]CCC + C[CH]C#N	81.6
ethynyl	C#CCCC(C)C#N	C#CC[CH2] + C[CH]C#N	82.8
mercapto	CC(C#N)CCS	C[CH]C#N + [CH2]CS	80.9
acetyl	CC(=O)CCC(C)C#N	[CH2]CC(C)=O + C[CH]C#N	82.9
cyclopropyl	CC(C#N)CCC1CC1	C[CH]C#N + [CH2]CC1CC1	81.7
acetoxy	CC(=O)OCCC(C)C#N	[CH2]COC(C)=O + C[CH]C#N	82.6
trifluoromethyl	CC(C#N)CCC(F)(F)F	C[CH]C#N + [CH2]CC(F)(F)F	81.6

substituent	molecule	product	bond dissociation enthalpy (kcal/mol)
cyano	N#CCC(O)CO	N#CCC(O)[CH]O + [H]	96.4
cyclobutyl	OCC(O)CC1CCC1	O[CH]C(O)CC1CCC1 + [H]	95.9
benzyl	OCC(O)CCc1ccccc1	O[CH]C(O)CCc1ccccc1 + [H]	95.0
propargyl	C#CCCC(O)CO	C#CCCC(O)[CH]O + [H]	94.8
hydroxy	OCC(O)CO	O[CH]C(O)CO + [H]	93.7
H	CC(O)CO	CC(O)[CH]O + [H]	96.3
methoxymethyl	COCCC(O)CO	COCCC(O)[CH]O + [H]	95.0
fluoro	OCC(O)CF	O[CH]C(O)CF + [H]	95.2
4-(trifluoromethyl)phenyl	OCC(O)Cc1ccc(C(F)(F)F)cc1	O[CH]C(O)Cc1ccc(C(F)(F)F)cc1 + [H]	95.8
aminomethyl	NCCC(O)CO	NCCC(O)[CH]O + [H]	95.1
vinyl	C=CCC(O)CO	C=CCC(O)[CH]O + [H]	95.4
propynyl	CC#CCC(O)CO	CC#CCC(O)[CH]O + [H]	96.6
acetyl	CC(=O)CC(O)CO	CC(=O)CC(O)[CH]O + [H]	95.4
dihydroxyboryl	OCC(O)CB(O)O	O[CH]C(O)CB(O)O + [H]	96.3
difluoromethyl	OCC(O)CC(F)F	O[CH]C(O)CC(F)F + [H]	95.4
fluoromethyl	OCC(O)CCF	O[CH]C(O)CCF + [H]	95.5
methylthio	CSCC(O)CO	CSCC(O)[CH]O + [H]	95.3
ethynyl	C#CCC(O)CO	C#CCC(O)[CH]O + [H]	95.2
isopropyl	CC(C)CC(O)CO	CC(C)CC(O)[CH]O + [H]	94.8
4-chlorophenyl	OCC(O)Cc1ccc(Cl)cc1	O[CH]C(O)Cc1ccc(Cl)cc1 + [H]	95.1